Enthalpies of isomers (calculated, isolated molecules, 298.15 K):

**C10H8N4O2S (±0.3 kcal/mol)**

| isomer | relative enthalpy (kcal/mol) |
| --- | --- |
| O/N=C\c1ccccc1Sc1ncnc(O)n1 | 1.2 |
| O/N=C/c1ccccc1Sc1ncnc(O)n1 | 0.0 |

**C2H6N2O3Si (±0.18 kcal/mol)**

| isomer | relative enthalpy (kcal/mol) |
| --- | --- |
| O=[N+]([O-])C/C([SiH3])=N/O | 0.0 |
| O=[N+]([O-])C/C([SiH3])=N\O | 0.6 |

**C10H14N4OS (±0.7 kcal/mol)**

| isomer | relative enthalpy (kcal/mol) |
| --- | --- |
| C(=N\c1nncs1)/N1CCC[C@H]2CCO[C@H]21 | 28.2 |
| NC(=O)[C@H]1CCC[C@@H](/N=N/c2ccns2)C1 | 20.1 |
| O=C(Nc1ccnnc1)N[C@H]1CCCSC1 | 9.0 |
| O=C(Nc1cncnn1)[C@H]1CCCSCC1 | 21.9 |
| C(=C/[C@]12CCC[C@H]1CNC2)/Oc1nnsn1 | 48.4 |
| CC(C)[C@H]1NC[C@@](S)(C=O)c2cnnnc21 | 53.4 |
| O=C(N[C@H]1CC[C@@H]2CNC[C@@H]21)c1ncsn1 | 0.0 |

**C11H16 (±0.5 kcal/mol)**

| isomer | relative enthalpy (kcal/mol) |
| --- | --- |
| C#CCC1=CCC[C@H]1C(C)C | 26.6 |
| C1=C(C2CC2)[C@H](C2CC2)CC1 | 28.9 |
| CC(C)C1=C[C@H]2C=CC[C@@H]1C2 | 0.0 |
| CC#C[C@H]1CCC=C1C(C)C | 21.8 |
| C=CCC=C(C1CC1)C1CC1 | 47.5 |
| C=C(C)/C(=C/C1CC1)C1CC1 | 42.3 |

**C6H14N4SSi (±0.5 kcal/mol)**

| isomer | relative enthalpy (kcal/mol) |
| --- | --- |
| CN(C)C[Si](C)(C)c1nnns1 | 16.9 |
| C[Si](C)(C)c1nsc(N)c1NN | 0.0 |

**C7H7ClF2N5OP (±0.3 kcal/mol)**

| isomer | relative enthalpy (kcal/mol) |
| --- | --- |
| C#CC(F)(F)C[P@](c1nn[nH]n1)[C@H](Cl)C(N)=O | 0.3 |
| C#CC(F)(F)C[P@](c1nn[nH]n1)[C@@H](Cl)C(N)=O | 0.0 |

**C13H22N2O3S (±0.3 kcal/mol)**

| isomer | relative enthalpy (kcal/mol) |
| --- | --- |
| C[C@]1(COC(=O)NC(N)=O)C[C@H]2CCCCC[C@H]2S1 | 1.0 |
| C[C@]1(COC(=O)NC(N)=O)C[C@H]2CCCCC[C@@H]2S1 | 1.8 |
| C[C@]1(COC(=O)NC(N)=O)C[C@@H]2CCCCC[C@@H]2S1 | 0.7 |
| C[C@]1(COC(=O)NC(N)=O)C[C@@H]2CCCCC[C@H]2S1 | 0.0 |

**C11H18O2 (±0.6 kcal/mol)**

| isomer | relative enthalpy (kcal/mol) |
| --- | --- |
| C=CCC[C@H](C)OC(=O)CC(=C)C | 17.5 |
| CC(=O)[C@]12CCCC[C@@H]1CCCO2 | 0.0 |
| CC#CC[C@H](C)OC(=O)CC(C)C | 24.0 |
| C=CC[C@H](O)/C=C/C(=O)C(C)(C)C | 26.8 |